Reaction enthalpies from bond strengths (computed, isolated molecules, 298.15 K, bond dissociation enthalpies in kcal/mol, ±0.5 kcal/mol)

C=CC(CCl)S(C)=O + [H][H] -> CCl + C=CCS(C)=O: ΔH -7.5 kcal/mol
  broken: C-C in C=CC(CCl)S(C)=O 73.4, H-H in [H][H] 104.1
  formed: C-H in CCl 99.1, C-H in C=CCS(C)=O 85.9